Proton affinities, computed (gas phase, 298.15 K, ±3 kJ/mol)

C=Cc1cc2ccc(NC(C)=O)cc2o1

| ion formed | atom | proton affinity (kJ/mol) |
| --- | --- | --- |
| C=Cc1cc2ccc(NC(C)=[OH+])cc2o1 | O | 897.0 |

C=Cc1cc2ccc(OC(C)=O)cc2o1

| ion formed | atom | proton affinity (kJ/mol) |
| --- | --- | --- |
| C=Cc1cc2ccc(OC(C)=[OH+])cc2o1 | O | 849.8 |
| C=Cc1cc2ccc([OH+]C(C)=O)cc2o1 | O | 770.0 |

C=Cc1cc2ccc(S(C)(=O)=O)cc2o1

| ion formed | atom | proton affinity (kJ/mol) |
| --- | --- | --- |
| C=Cc1cc2ccc(S(C)(=O)=[OH+])cc2o1 | O | 844.6 |

C=Cc1cc2ccc(S)cc2o1

| ion formed | atom | proton affinity (kJ/mol) |
| --- | --- | --- |
| C=Cc1cc2ccc([SH2+])cc2o1 | S | 807.9 |